**Calculated effects of one substituent (isolated molecules, 298.15 K, from a machine-learned potential, ±0.5 kcal/mol)**

Bond dissociation enthalpy:

| substituent | molecule | product | bond dissociation enthalpy (kcal/mol) |
| --- | --- | --- | --- |
| vinyl | C=CCNCOC(C)=O | [CH2]C=C + CC(=O)OC[NH] | 71.7 |
| mercapto | CC(=O)OCNCS | CC(=O)OC[NH] + [CH2]S | 81.0 |
| dimethylamino | CC(=O)OCNCN(C)C | CC(=O)OC[NH] + [CH2]N(C)C | 81.6 |
| carboxy | CC(=O)OCNCC(=O)O | CC(=O)OC[NH] + [CH2]C(=O)O | 81.8 |
| amino | CC(=O)OCNCN | CC(=O)OC[NH] + [CH2]N | 82.5 |
| H | CNCOC(C)=O | [CH3] + CC(=O)OC[NH] | 85.9 |
| isopropyl | CC(=O)OCNCC(C)C | CC(=O)OC[NH] + [CH2]C(C)C | 87.5 |
| hydroxymethyl | CC(=O)OCNCCO | CC(=O)OC[NH] + [CH2]CO | 87.5 |
| methoxy | COCNCOC(C)=O | [CH2]OC + CC(=O)OC[NH] | 87.8 |
| bromo | CC(=O)OCNCBr | CC(=O)OC[NH] + [CH2]Br | 90.4 |
| acetoxy | CC(=O)OCNCOC(C)=O | [CH2]OC(C)=O + CC(=O)OC[NH] | 90.5 |
| fluoro | CC(=O)OCNCF | CC(=O)OC[NH] + [CH2]F | 95.4 |

Proton affinity:

| substituent | molecule | product | proton affinity (kcal/mol) |
| --- | --- | --- | --- |
| 4-nitrophenyl | CN(Cc1ccc([N+](=O)[O-])cc1)C(=O)CCCO | CN(Cc1ccc([N+](=O)[O-])cc1)C(=[OH+])CCCO | 224.4 |
| carboxy | CN(CC(=O)O)C(=O)CCCO | CN(CC(=O)O)C(=[OH+])CCCO | 227.8 |
| H | CN(C)C(=O)CCCO | CN(C)C(=[OH+])CCCO | 229.8 |
| 2-furyl | CN(Cc1ccco1)C(=O)CCCO | CN(Cc1ccco1)C(=[OH+])CCCO | 230.4 |
| methyl | CCN(C)C(=O)CCCO | CCN(C)C(=[OH+])CCCO | 231.1 |
| dimethylphosphino | CN(CP(C)C)C(=O)CCCO | CN(CP(C)C)C(=[OH+])CCCO | 232.3 |

| substituent | molecule | product | proton affinity (kcal/mol) |
| --- | --- | --- | --- |
| cyanomethyl | Cc1ccc(CC(=O)NCCC#N)cc1 | Cc1ccc(CC(=[OH+])NCCC#N)cc1 | 215.0 |
| H | CNC(=O)Cc1ccc(C)cc1 | CNC(=[OH+])Cc1ccc(C)cc1 | 219.9 |
| methoxy | COCNC(=O)Cc1ccc(C)cc1 | COCNC(=[OH+])Cc1ccc(C)cc1 | 220.0 |
| hydroxymethyl | Cc1ccc(CC(=O)NCCO)cc1 | Cc1ccc(CC(=[OH+])NCCO)cc1 | 222.0 |
| acetoxy | CC(=O)OCNC(=O)Cc1ccc(C)cc1 | CC(=O)OCNC(=[OH+])Cc1ccc(C)cc1 | 222.1 |
| carbamoyl | Cc1ccc(CC(=O)NCC(N)=O)cc1 | Cc1ccc(CC(=[OH+])NCC(N)=O)cc1 | 224.2 |
| oxiranyl | Cc1ccc(CC(=O)NCC2CO2)cc1 | Cc1ccc(CC(=[OH+])NCC2CO2)cc1 | 224.8 |